**Calculated enthalpies of isomers (gas phase, 298.15 K)**

C12H21BFNO2 (±1.1 kJ/mol)

isomer: relative enthalpy (kJ/mol)
C=CN1C[C@]2(F)CCCC[C@H]2CC[C@@H]1B(O)O: 0
C=CN1C[C@]2(F)CCCC[C@@H]2CC[C@H]1B(O)O: 1
C=CN1C[C@]2(F)CCCC[C@H]2CC[C@H]1B(O)O: 5
C=CN1C[C@]2(F)CCCC[C@@H]2CC[C@@H]1B(O)O: 6

C4H6O2S2 (±1.5 kJ/mol)

O=C(O)[C@H]1CSCS1: 0
O=C(O)CC(=S)CS: 39
C[S@](=O)CC(S)=C=O: 206

C15H13N5O2S (±1.4 kJ/mol)

N#C[C@H]1[C@H]2CC[C@H](C(=O)Nc3ccc4sc(/C=N/O)nc4n3)[C@@H]12: 0
N#C[C@H]1[C@H]2CC[C@@H](C(=O)Nc3ccc4sc(/C=N/O)nc4n3)[C@@H]12: 4

C5H8FNO (±0.8 kJ/mol)

CCCC(=O)/N=C/F: 0
CCCC(=O)/N=C\F: 2

C10H11F3N2O3 (±3 kJ/mol)

COC(=O)c1ccc(OC(F)(F)F)c(N)c1CN: 0
COC(=O)[C@H](Cc1ccnnc1C)OC(F)(F)F: 120

C11H17N3O2S (±1.1 kJ/mol)

CO[C@H]1CCS[C@@H]1[C@H](C)NC(=O)c1c[nH]cn1: 0
CO[C@H]1CCS[C@@H]1[C@@H](C)NC(=O)c1c[nH]cn1: 3
CO[C@H]1CCS[C@H]1[C@H](C)NC(=O)c1c[nH]cn1: 8
CO[C@H]1CCS[C@H]1[C@@H](C)NC(=O)c1c[nH]cn1: 13

C12H17NO3 (±3 kJ/mol)

CN(C)COC(=O)[C@H](O)Cc1ccccc1: 0
NC(=O)[C@H]1CCCC[C@@H]1OCc1ccoc1: 16
CC(C)c1cccc(O[C@H]2COCN2)c1O: 48
CN(C)[C@H]1CCC[C@@H]1OC(=O)c1ccco1: 76
c1nc(OC[C@]23CCCC[C@H]2CCO3)co1: 86
Cc1cc(/C=N/[C@]2(O)CCCCOC2)co1: 103

C12H11FO2 (±1 kJ/mol)

C=C/C=C(/C(=O)OC)c1ccc(F)cc1: 0
C=C/C=C(\C(=O)OC)c1ccc(F)cc1: 6